# Deprotonation enthalpies of O=[N+]([O-])C1CCCC1, computed (isolated molecules, 298.15 K, machine-learned potential, ±0.5 kcal/mol)

{"ion_formed": "O=[N+]([O-])[C-]1CCCC1", "atom": "C", "deprotonation_enthalpy_kcal_per_mol": 355.5}